**Computed reaction thermochemistry (gas phase, 298.15 K, ±0.8 kcal/mol)**

reaction	type	heat of reaction (kcal/mol)	Gibbs energy of reaction (kcal/mol)
O=C1C(OC(F)(F)F)CCC1B(O)O + CN -> CN=C1C(OC(F)(F)F)CCC1B(O)O + O	imine formation with methylamine	-3.6	-2.0
O=C(CCO)Cc1cccs1 + C#N -> N#CC(O)(CCO)Cc1cccs1	addition of hydrogen cyanide to the carbonyl group	-12.6	-0.8